Isomers, computed (isolated molecules, 298.15 K):

C11H14FNO (±0.2 kcal/mol)

isomer	ΔH relative to the lowest isomer listed (kcal/mol)
COc1ccc(/C=C/N(C)CF)cc1	0.0
COc1ccc(/C=C\N(C)CF)cc1	3.9

C10H8FNO (±0.2 kcal/mol)

isomer	ΔH relative to the lowest isomer listed (kcal/mol)
N#Cc1ccc([C@@H]2O[C@H]2CF)cc1	0.0
N#Cc1ccc([C@@H]2O[C@@H]2CF)cc1	0.8

C6H11NO2 (±0.19 kcal/mol)

isomer	ΔH relative to the lowest isomer listed (kcal/mol)
COC/C=C/C(=O)CN	0.0
COC/C=C\C(=O)CN	0.9

C7H8O3 (±0.5 kcal/mol)

isomer	ΔH relative to the lowest isomer listed (kcal/mol)
O=CC1=C[C@@H](CC(=O)O)C1	0.0
C#CCC(=O)OC(=O)CC	5.4
O=C(O)CC#CC[C@@H]1CO1	30.2

C7H12BN3O4S (±0.3 kcal/mol)

isomer	ΔH relative to the lowest isomer listed (kcal/mol)
C[C@@H]1CO[C@@H](Oc2cn(B(O)O)nn2)SC1	0.0
C[C@@H]1CO[C@H](Oc2cn(B(O)O)nn2)SC1	1.1

C9H8ClNO (±0.2 kcal/mol)

isomer	ΔH relative to the lowest isomer listed (kcal/mol)
O=C(/C=C/Cl)Cc1ccncc1	0.0
O=C(/C=C\Cl)Cc1ccncc1	2.8

C13H25N3O (±0.3 kcal/mol)

isomer	ΔH relative to the lowest isomer listed (kcal/mol)
C1C[C@@H](O[C@@H]2CC[C@@H]3CNC[C@H]3CCN2)CN1	0.0
C1C[C@@H](O[C@@H]2CC[C@H]3CNC[C@@H]3CCN2)CN1	1.6
C1C[C@@H](O[C@@H]2CC[C@H]3CNC[C@H]3CCN2)CN1	4.5
C1C[C@@H](O[C@@H]2CC[C@@H]3CNC[C@@H]3CCN2)CN1	6.3

C7H8BNO4S (±0.2 kcal/mol)

isomer	ΔH relative to the lowest isomer listed (kcal/mol)
O=C(Cc1cccs1)O/N=C/B(O)O	0.0
O=C(Cc1cccs1)O/N=C\B(O)O	0.1